Enthalpies of homolysis of CC(C)N1CCOC(F)C1 (computed, isolated molecules, 298.15 K, some bonds left out, ±2 kJ/mol):

bond: radicals formed, enthalpy of homolysis (kJ/mol)
- C-N: C[CH]C (isopropyl radical) + FC1C[N]CCO1, 330
- C-C: [CH3] (methyl radical) + C[CH]N1CCOC(F)C1, 341
- C-H: CC(C)N1[CH]COC(F)C1 + [H] (hydrogen atom), 385
- C-H: C[C](C)N1CCOC(F)C1 + [H] (hydrogen atom), 385
- C-H: CC(C)N1C[CH]OC(F)C1 + [H] (hydrogen atom), 414
- C-H: CC(C)N1CCO[C](F)C1 + [H] (hydrogen atom), 414
- C-H: [CH2]C(C)N1CCOC(F)C1 + [H] (hydrogen atom), 424
- C-F: CC(C)N1C[CH]OCC1 + [F] (fluorine atom), 492